# Reaction enthalpies from bond strengths, computed (gas phase, 298.15 K, bond dissociation enthalpies in kcal/mol, ±0.5 kcal/mol)

NCC(N)C(=O)NCF + chlorine (ClCl) → hydrogen chloride (Cl) + NCC(N)(Cl)C(=O)NCF; broken H-C in NCC(N)C(=O)NCF 82.3, Cl-Cl in chlorine (ClCl) 57.8; formed H-Cl in hydrogen chloride (Cl) 103.0, C-Cl in NCC(N)(Cl)C(=O)NCF 71.3; ΔH 140.1 - 174.3 = -34.2 kcal/mol

N#CCCO + hydrogen ([H][H]) → acetonitrile (CC#N) + methanol (CO); broken C-C in N#CCCO 80.6, H-H in hydrogen ([H][H]) 104.1; formed C-H in acetonitrile (CC#N) 96.3, C-H in methanol (CO) 96.0; ΔH 184.7 - 192.3 = -7.6 kcal/mol

C=CC=CC(=C)C1CO1 + bromine (BrBr) → C=C(Br)C1CO1 + C=CC=CBr; broken C-C in C=CC=CC(=C)C1CO1 115.9, Br-Br in bromine (BrBr) 46.0; formed C-Br in C=C(Br)C1CO1 79.4, C-Br in C=CC=CBr 81.2; ΔH 161.9 - 160.6 = 1.3 kcal/mol